Computed bond dissociation enthalpies (gas phase, 298.15 K, from a machine-learned potential, ±0.5 kcal/mol)

**COC(=O)c1ncc(NC(C)=O)cn1**

| bond | radicals formed | bond dissociation enthalpy (kcal/mol) |
| --- | --- | --- |
| C-O | [CH3] (methyl radical) + CC(=O)Nc1cnc(C([O])=O)nc1 | 85.9 |
| C-O | C[O] (methoxy radical) + CC(=O)Nc1cnc([C]=O)nc1 | 99.3 |
| C-C | CO[C]=O + CC(=O)Nc1cn[c]nc1 | 99.0 |
| C-N | COC(=O)c1nc[c]cn1 + CC([NH])=O | 111.0 |
| C-N | COC(=O)c1ncc([NH])cn1 + C[C]=O (acetyl radical) | 83.9 |
| C-C | COC(=O)c1ncc(N[C]=O)cn1 + [CH3] (methyl radical) | 89.5 |
| C-H | [CH2]OC(=O)c1ncc(NC(C)=O)cn1 + [H] (hydrogen atom) | 99.0 |
| C-H | COC(=O)c1n[c]c(NC(C)=O)cn1 + [H] (hydrogen atom) | 107.7 |
| N-H | COC(=O)c1ncc([N]C(C)=O)cn1 + [H] (hydrogen atom) | 98.5 |
| C-H | [CH2]C(=O)Nc1cnc(C(=O)OC)nc1 + [H] (hydrogen atom) | 98.1 |

**COC(=O)c1ncc(OC)cn1**

| bond | radicals formed | bond dissociation enthalpy (kcal/mol) |
| --- | --- | --- |
| C-O | [CH3] (methyl radical) + COc1cnc(C([O])=O)nc1 | 85.7 |
| C-O | C[O] (methoxy radical) + COc1cnc([C]=O)nc1 | 99.6 |
| C-C | CO[C]=O + COc1cn[c]nc1 | 99.3 |
| C-O | COC(=O)c1nc[c]cn1 + C[O] (methoxy radical) | 103.0 |
| C-O | COC(=O)c1ncc([O])cn1 + [CH3] (methyl radical) | 68.3 |
| C-H | [CH2]OC(=O)c1ncc(OC)cn1 + [H] (hydrogen atom) | 99.0 |
| C-H | COC(=O)c1n[c]c(OC)cn1 + [H] (hydrogen atom) | 104.8 |
| C-H | [CH2]Oc1cnc(C(=O)OC)nc1 + [H] (hydrogen atom) | 98.7 |

**COC(=O)c1ncc(S)cn1**

| bond | radicals formed | bond dissociation enthalpy (kcal/mol) |
| --- | --- | --- |
| C-O | [CH3] (methyl radical) + [O]C(=O)c1ncc(S)cn1 | 86.3 |
| C-O | C[O] (methoxy radical) + O=[C]c1ncc(S)cn1 | 99.2 |
| C-C | CO[C]=O + Sc1cn[c]nc1 | 98.6 |
| C-S | COC(=O)c1nc[c]cn1 + [SH] (sulfanyl radical) | 89.0 |
| C-H | [CH2]OC(=O)c1ncc(S)cn1 + [H] (hydrogen atom) | 99.1 |
| C-H | COC(=O)c1n[c]c(S)cn1 + [H] (hydrogen atom) | 106.3 |
| S-H | COC(=O)c1ncc([S])cn1 + [H] (hydrogen atom) | 81.9 |

**COC(=O)c1ncc([N+](=O)[O-])cn1**

| bond | radicals formed | bond dissociation enthalpy (kcal/mol) |
| --- | --- | --- |
| C-O | [CH3] (methyl radical) + [O]C(=O)c1ncc([N+](=O)[O-])cn1 | 87.6 |
| C-O | C[O] (methoxy radical) + O=[C]c1ncc([N+](=O)[O-])cn1 | 98.3 |
| C-C | CO[C]=O + O=[N+]([O-])c1cn[c]nc1 | 97.7 |
| C-H | [CH2]OC(=O)c1ncc([N+](=O)[O-])cn1 + [H] (hydrogen atom) | 99.3 |
| C-H | COC(=O)c1n[c]c([N+](=O)[O-])cn1 + [H] (hydrogen atom) | 109.0 |
| C-N | COC(=O)c1nc[c]cn1 + O=[N+][O-] | 70.0 |

**COc1cnc(Br)nc1**

| bond | radicals formed | bond dissociation enthalpy (kcal/mol) |
| --- | --- | --- |
| C-O | [CH3] (methyl radical) + [O]c1cnc(Br)nc1 | 67.1 |
| C-O | C[O] (methoxy radical) + Brc1nc[c]cn1 | 102.5 |
| C-Br | COc1cn[c]nc1 + [Br] (bromine atom) | 78.4 |
| C-H | [CH2]Oc1cnc(Br)nc1 + [H] (hydrogen atom) | 98.6 |
| C-H | COc1[c]nc(Br)nc1 + [H] (hydrogen atom) | 106.0 |

**COc1cnc(C#N)nc1**

| bond | radicals formed | bond dissociation enthalpy (kcal/mol) |
| --- | --- | --- |
| C-O | [CH3] (methyl radical) + N#Cc1ncc([O])cn1 | 69.2 |
| C-O | C[O] (methoxy radical) + N#Cc1nc[c]cn1 | 103.7 |
| C-C | COc1cn[c]nc1 + [C]#N | 126.9 |
| C-H | [CH2]Oc1cnc(C#N)nc1 + [H] (hydrogen atom) | 99.1 |
| C-H | COc1[c]nc(C#N)nc1 + [H] (hydrogen atom) | 106.2 |